# Reaction thermochemistry, computed (isolated molecules, 298.15 K, ±3 kJ/mol)

| reaction | ΔH (kJ/mol) |
| --- | --- |
| COC(=O)CCC(=O)CO + CO -> COC(=O)CCC(O)(CO)OC | -33 |
| COC(=O)CCC(=O)Oc1ccccc1 + O[N+](=O)[O-] -> COC(=O)CCC(=O)Oc1ccccc1[N+](=O)[O-] + O | -112 |
| COC(=O)CCC(=O)S(C)(=O)=O + O -> CO + CS(=O)(=O)C(=O)CCC(=O)O | 22 |